**Bond strengths (calculated, gas phase, 298.15 K, some bonds left out, ±0.02 eV)**

Cc1c[nH]c(C)n1

bond	radicals formed	bond dissociation enthalpy (eV)
C-C	[CH3] + Cc1n[c]c[nH]1	4.747
C-C	Cc1c[nH][c]n1 + [CH3]	4.750
C-H	[CH2]c1c[nH]c(C)n1 + [H]	3.925
C-H	Cc1[c][nH]c(C)n1 + [H]	5.203
C-H	[CH2]c1nc(C)c[nH]1 + [H]	3.879

Cc1c[nH]c(C2CC2)n1

bond	radicals formed	bond dissociation enthalpy (eV)
C-C	[CH3] + [c]1c[nH]c(C2CC2)n1	4.745
C-C	Cc1c[nH][c]n1 + [CH]1CC1	5.172
C-H	[CH2]c1c[nH]c(C2CC2)n1 + [H]	3.921
C-H	Cc1[c][nH]c(C2CC2)n1 + [H]	5.213
N-H	CC1=C[N]C(C2CC2)=N1 + [H]	3.824
C-H	Cc1c[nH]c([C]2CC2)n1 + [H]	4.320
C-H	Cc1c[nH]c(C2[CH]C2)n1 + [H]	4.714

Cc1c[nH]c(CO)n1

bond	radicals formed	bond dissociation enthalpy (eV)
C-C	[CH3] + OCc1n[c]c[nH]1	4.753
C-C	Cc1c[nH][c]n1 + [CH2]O	4.588
C-O	[CH2]c1nc(C)c[nH]1 + [OH]	3.536
C-H	[CH2]c1c[nH]c(CO)n1 + [H]	3.935
C-H	Cc1[c][nH]c(CO)n1 + [H]	5.209
N-H	CC1=C[N]C(CO)=N1 + [H]	3.938
C-H	Cc1c[nH]c([CH]O)n1 + [H]	3.550
O-H	Cc1c[nH]c(C[O])n1 + [H]	4.541